Computed isomers (isolated molecules, 298.15 K, machine-learned potential, ±0.013 eV)

C4H5N3O:

isomer	ΔH relative to the lowest isomer listed (eV)
O/N=C/c1ncc[nH]1	0.047
O/N=C\c1ncc[nH]1	0.000

C19H29OPS:

isomer	ΔH relative to the lowest isomer listed (eV)
CS[C@H]1[C@H](COc2ccccc2)[C@H]2CCC[C@H]2C[C@@H]1P(C)C	0.124
CS[C@H]1[C@H](COc2ccccc2)[C@@H]2CCC[C@H]2C[C@@H]1P(C)C	0.102
CS[C@H]1[C@H](COc2ccccc2)[C@H]2CCC[C@@H]2C[C@@H]1P(C)C	0.020
CS[C@H]1[C@@H](COc2ccccc2)[C@@H]2CCC[C@H]2C[C@@H]1P(C)C	0.000

C14H26BN3O2:

isomer	ΔH relative to the lowest isomer listed (eV)
CCCOB(O)[C@H]1CC[C@H]([C@H](C)[C@H]2CCNN2C#N)C1	0.045
CCCOB(O)[C@H]1CC[C@@H]([C@H](C)[C@@H]2CCNN2C#N)C1	0.025
CCCOB(O)[C@H]1CC[C@H]([C@@H](C)[C@H]2CCNN2C#N)C1	0.020
CCCOB(O)[C@H]1CC[C@@H]([C@H](C)[C@H]2CCNN2C#N)C1	0.000